## Computed electron affinities of radicals (isolated molecules, 298.15 K, from a machine-learned potential, ±0.4 kcal/mol)

radical: anion, electron affinity (kcal/mol)
- CCNC(=O)[CH]O: CCNC(=O)[CH-]O, 23.0
- CCNC(=O)[CH]N=[N+]=[N-]: CCNC(=O)[CH-]N=[N+]=[N-], 37.7
- CCNC(=O)C[O]: CCNC(=O)C[O-], 58.6
- CC[N]C(=O)CO: CC[N-]C(=O)CO, 70.2
- CC[N]C(=O)CN=[N+]=[N-]: CC[N-]C(=O)CN=[N+]=[N-], 71.7